Calculated positions (Å) and forces (kcal/mol/Å, ±0.2), distorted molecules. Atoms in the order of the SMILES, hydrogens last

C=C[C@H](CC=O)Cc1ccncc1

Energy above the relaxed shape: 12.5 kcal/mol

26
positions, forces
C -0.558 -0.413 -2.585 -42.6 37.5 15.5
C -1.271 0.052 -1.533 55.0 -59.9 16.5
C -1.070 -0.511 -0.092 -19.0 0.9 -46.0
C -2.383 -0.993 0.431 -63.5 26.3 20.4
C -2.346 -1.837 1.661 30.1 -20.3 17.1
O -1.299 -2.222 2.165 -19.3 7.3 -6.7
C -0.484 0.532 0.812 12.0 4.2 15.9
C 0.954 0.772 0.468 15.2 -5.5 23.8
C 1.923 -0.096 0.989 38.6 -5.3 -20.4
C 3.292 0.072 0.634 -54.6 19.4 3.8
N 3.679 1.105 -0.136 61.3 -52.8 22.6
C 2.803 1.913 -0.579 -65.0 38.8 -7.5
C 1.432 1.822 -0.283 -21.3 13.4 -14.0
H 0.122 -1.204 -2.459 19.5 -17.1 -1.1
H -0.739 0.041 -3.557 5.9 -7.6 1.5
H -1.977 0.799 -1.639 -29.9 35.4 -5.8
H -0.454 -1.401 -0.167 12.0 1.2 1.3
H -3.114 -0.133 0.720 27.1 -23.3 -13.6
H -2.969 -1.558 -0.301 3.4 -0.5 -3.1
H -3.302 -2.169 2.126 3.3 7.5 -8.6
H -1.055 1.449 0.729 -4.0 6.3 -3.0
H -0.582 0.197 1.860 5.6 3.0 -9.7
H 1.652 -0.957 1.570 -4.9 -3.5 7.0
H 4.035 -0.588 1.019 9.8 -6.0 1.4
H 3.119 2.749 -1.163 8.6 9.1 -9.7
H 0.697 2.556 -0.663 16.6 -8.3 2.1

Bond to hydrogen, length, relaxed length, force on H away from its neighbour:
C1–H14 1.051 1.083 25.4
C1–H15 1.088 1.080 -5.5
C2–H16 1.033 1.087 46.6
C3–H17 1.085 1.092 5.7
C4–H18 1.165 1.095 -37.6
C4–H19 1.095 1.095 0.5
C5–H20 1.114 1.106 -8.7
C7–H21 1.083 1.093 7.7
C7–H22 1.105 1.090 -10.6
C9–H23 1.073 1.082 7.8
C10–H24 1.066 1.083 11.1
C12–H25 1.068 1.083 15.0
C13–H26 1.106 1.082 -17.3

C#CC[C@@H]1CC[C@@H](S(C)(=O)=O)CC1

Energy above the relaxed shape: 10.9 kcal/mol

29
positions, forces
C -0.733 1.415 4.018 17.4 16.6 18.8
C -1.452 0.928 3.196 -15.4 -23.3 -19.6
C -2.289 0.240 2.194 27.1 7.4 -4.4
C -1.551 0.000 0.847 -3.7 -16.4 19.6
C -0.368 -0.940 1.031 9.4 -16.3 -26.5
C 0.367 -1.268 -0.338 -74.2 71.0 29.5
C 0.728 0.078 -0.948 56.0 -10.9 -14.4
S 1.542 -0.175 -2.561 -59.9 5.0 4.7
C 2.979 -1.112 -2.221 -5.9 -31.1 14.7
O 1.901 1.136 -3.030 10.5 -7.3 -4.9
O 0.614 -0.993 -3.332 25.3 10.0 4.7
C -0.403 1.024 -1.127 -40.5 -4.2 -16.3
C -1.098 1.269 0.208 -20.9 26.0 -14.2
H -0.109 1.914 4.728 -3.7 -3.7 -3.3
H -2.640 -0.705 2.572 -1.4 -8.6 7.1
H -3.144 0.858 2.039 -17.7 9.5 -7.5
H -2.273 -0.514 0.204 -0.8 3.3 -3.1
H 0.343 -0.511 1.713 8.8 7.5 8.7
H -0.693 -1.875 1.463 -4.2 -7.8 5.0
H -0.339 -1.767 -0.967 -8.8 -9.0 -13.7
H 1.170 -1.863 -0.174 56.3 -39.4 11.6
H 1.543 0.570 -0.391 -6.6 -3.8 5.1
H 2.683 -2.143 -1.871 5.4 27.4 -7.3
H 3.448 -1.220 -3.187 10.4 2.4 -3.6
H 3.588 -0.603 -1.471 0.5 -1.4 -7.9
H -1.111 0.551 -1.861 8.2 9.3 15.4
H -0.134 1.980 -1.562 10.5 -0.9 -1.8
H -0.432 1.825 0.866 4.1 -2.0 4.4
H -1.979 1.941 0.058 13.4 -9.6 -0.7

Bond to hydrogen, length, relaxed length, force on H away from its neighbour:
C1–H14 1.069 1.061 -6.1
C3–H15 1.077 1.092 10.5
C3–H16 1.066 1.092 20.8
C4–H17 1.095 1.095 0.8
C5–H18 1.075 1.095 14.3
C5–H19 1.080 1.092 10.0
C6–H20 1.069 1.092 18.1
C6–H21 1.013 1.090 69.7
C7–H22 1.103 1.093 -4.0
C9–H23 1.128 1.085 -28.7
C9–H24 1.079 1.088 7.5
C9–H25 1.092 1.087 -5.8
C12–H26 1.124 1.093 -19.1
C12–H27 1.084 1.088 2.5
C13–H28 1.089 1.092 4.1
C13–H29 1.118 1.092 -16.2

O=C(/C=C/F)CCO

Energy above the relaxed shape: 10.3 kcal/mol

15
positions, forces
O 0.413 -0.035 1.375 -0.9 -0.1 -2.1
C 0.086 0.325 0.257 0.8 0.5 2.5
C 0.213 1.732 -0.183 0.2 -0.2 -0.1
C 0.701 2.638 0.659 -0.2 -0.9 -0.2
F 0.833 3.913 0.312 0.1 0.6 -0.1
C -0.462 -0.644 -0.761 0.6 -0.3 -0.2
C -0.639 -2.042 -0.198 -0.3 -2.7 -3.1
O 0.594 -2.616 0.186 -70.1 -106.4 -157.3
H -0.087 2.014 -1.182 0.0 0.2 0.2
H 1.024 2.425 1.668 -0.1 0.0 0.0
H -1.410 -0.249 -1.136 -0.3 -0.1 -0.1
H 0.227 -0.662 -1.610 -0.1 0.0 -0.2
H -1.061 -2.693 -0.961 -0.2 0.7 0.5
H -1.334 -2.013 0.645 0.4 -0.2 0.4
H 0.868 -2.156 0.841 70.1 108.8 159.8

Bond to hydrogen, length, relaxed length, force on H away from its neighbour:
C3–H9 1.081 1.081 -0.1
C4–H10 1.081 1.081 0.0
C6–H11 1.093 1.093 0.3
C6–H12 1.094 1.094 0.1
C7–H13 1.088 1.088 -0.7
C7–H14 1.093 1.093 0.0
O8–H15 0.846 0.962 205.6